Calculated reaction thermochemistry (gas phase, 298.15 K, ±1 kcal/mol)

reaction                                                                                reaction enthalpy (kcal/mol)
N#CCC=Cc1cc(C(F)(F)F)ccc1[N+](=O)[O-] + O -> N#CCC=Cc1cccc(C(F)(F)F)c1 + O[N+](=O)[O-]  24.1